Calculated reaction energies (isolated molecules, 298.15 K, ±0.5 to 1.1 kcal/mol)

reaction	ΔH (kcal/mol)	Gibbs energy of reaction (kcal/mol)
c1ccc(CC2CCC(c3ccccc3)C2)cc1 + O[N+](=O)[O-] (nitric acid) ⇌ O=[N+]([O-])c1ccc(C2CCC(Cc3ccccc3)C2)cc1 + O (water)	-31.4	-29.7
BrC1CCCC(Br)C1 ⇌ BrC1C=CCCC1 + Br (hydrogen bromide)	17.8	6.6
BrC1CCCC(C2CC2)C1 + ClCl (chlorine) ⇌ ClC1CC1C1CCCC(Br)C1 + Cl (hydrogen chloride)	-28.3	-27.6
BrC1CCCC(Cc2ccccc2)C1 + ClCl (chlorine) ⇌ Clc1ccccc1CC1CCCC(Br)C1 + Cl (hydrogen chloride)	-30.3	-29.3
BrC1CCCC(c2ccccc2)C1 + ClCl (chlorine) ⇌ ClC1CCC(Br)CC1c1ccccc1 + Cl (hydrogen chloride)	-31.1	-30.0
C#CC1CCCC(C#C)C1 + ClCl (chlorine) ⇌ C#CC1CC(Cl)CC(C#C)C1 + Cl (hydrogen chloride)	-31.4	-30.9
C#CC1CCCC(C(=O)N=[N+]=[N-])C1 + ClCl (chlorine) ⇌ C#CC1(Cl)CCCC(C(=O)N=[N+]=[N-])C1 + Cl (hydrogen chloride)	-29.2	-28.5
C#CC1CCCC(C(C)C)C1 + [H][H] (hydrogen) ⇌ C=CC1CCCC(C(C)C)C1	-40.0	-31.3
C#CC1CCCC(C(N)=O)C1 + C (methane) ⇌ C#CC1CCCC(C)C1 + NC=O (formamide)	7.9	5.8
C#CC1CCCC(C=O)C1 + CO (methanol) ⇌ C#CC1CCCC(C(O)OC)C1	-11.7	1.1
C#CC1CCCC(CC)C1 + ClCl (chlorine) ⇌ C#CC1CC(CC)CCC1Cl + Cl (hydrogen chloride)	-31.2	-30.4
C#CC1CCCC(CO)C1 + C (methane) ⇌ C#CC1CCCC(C)C1 + CO (methanol)	5.2	3.4